Calculated vibrations (gas phase, harmonic)

CN(C)[C@H]1CC[C@H](C(=O)O)C1, C8H15NO2:

Frequencies (harmonic, cm-1): 20, 36, 101, 140, 175, 236, 260, 270, 292, 334, 343, 424, 469, 508, 539, 596, 626, 636, 745, 814, 844, 889, 936, 951, 974, 1013, 1029, 1067, 1082, 1108, 1118, 1136, 1160, 1173, 1187, 1216, 1252, 1267, 1297, 1304, 1311, 1317, 1325, 1351, 1362, 1400, 1421, 1442, 1472, 1491, 1498, 1499, 1501, 1509, 1513, 1519, 1814, 2890, 2934, 2940, 3039, 3046, 3061, 3080, 3086, 3087, 3110, 3124, 3130, 3135, 3138, 3772
Zero-point energy: 144.2 kcal/mol
Entropy at 298.15 K (vibrations below 60 cm^-1 counted as 60): 436.4 J/(mol K)
Rotational constants (GHz): 2.474, 0.588, 0.509

COCN(C)c1nn[nH]c1OC(F)(F)F, C6H9F3N4O2:

Frequencies (harmonic, cm-1): 27, 28, 56, 68, 102, 114, 159, 188, 194, 241, 260, 299, 312, 361, 384, 425, 457, 516, 541, 555, 586, 638, 669, 678, 711, 743, 804, 920, 935, 973, 1007, 1063, 1118, 1140, 1155, 1170, 1186, 1216, 1228, 1234, 1245, 1253, 1299, 1314, 1342, 1375, 1398, 1426, 1463, 1481, 1491, 1504, 1505, 1515, 1520, 1556, 1678, 2999, 3034, 3050, 3068, 3110, 3123, 3144, 3152, 3658
Zero-point energy: 110.3 kcal/mol
Entropy at 298.15 K (vibrations below 60 cm^-1 counted as 60): 504.7 J/(mol K)
Rotational constants (GHz): 0.860, 0.463, 0.380